Molecules relaxed and distorted, calculated positions (bohr). Atoms in the order of the SMILES, hydrogens last

Cc1ccc(C2=C[C@H]2Cl)cc1:

Relaxed:
20
positions
C -6.574 -0.232 0.134
C -3.740 -0.111 0.182
C -2.391 0.785 -1.899
C 0.230 0.863 -1.876
C 1.562 0.040 0.247
C 4.284 0.146 0.253
C 6.500 -0.273 1.264
C 6.493 0.847 -1.276
Cl 7.318 -1.067 -3.972
C 0.228 -0.870 2.337
C -2.389 -0.932 2.297
H -7.358 -0.030 2.024
H -7.358 1.250 -1.059
H -7.211 -2.044 -0.618
H -3.408 1.432 -3.550
H 1.266 1.552 -3.498
H 7.657 -0.992 2.766
H 7.042 2.775 -1.674
H 1.254 -1.509 3.984
H -3.409 -1.625 3.929

0.2613 hartree higher:
20
positions
C -6.304 -0.470 -0.001
C -3.598 -0.168 0.177
C -2.338 0.773 -1.959
C 0.287 1.168 -1.579
C 1.784 0.394 0.086
C 4.050 0.091 0.276
C 6.563 -0.304 1.330
C 6.593 0.917 -1.255
Cl 7.708 -1.196 -3.863
C 0.051 -1.011 2.443
C -2.352 -1.010 2.391
H -7.196 -0.026 1.903
H -7.328 1.250 -1.055
H -7.035 -2.270 -0.655
H -3.411 1.197 -3.277
H 1.297 1.421 -3.487
H 7.992 -0.932 2.865
H 7.001 2.911 -1.780
H 0.985 -1.501 3.767
H -3.438 -1.524 3.658

C/N=C(/COC)S(C)(=O)=O:

Relaxed:
21
positions
C 4.127 -0.596 -3.821
N 3.512 -0.796 -1.149
C 1.602 0.200 -0.131
C 1.092 -0.114 2.644
O -1.224 -1.419 2.883
C -2.298 -1.080 5.304
S -0.760 2.169 -1.705
C -3.018 -0.044 -2.763
O -1.895 3.706 0.216
O 0.385 3.336 -3.869
H 5.219 1.123 -4.118
H 5.306 -2.206 -4.304
H 2.492 -0.517 -5.061
H 0.954 1.746 3.533
H 2.651 -1.179 3.477
H -1.039 -1.787 6.778
H -4.051 -2.148 5.345
H -2.698 0.915 5.646
H -3.711 -1.070 -1.128
H -2.133 -1.298 -4.127
H -4.511 1.057 -3.653

0.3791 hartree higher:
21
positions
C 4.309 -0.289 -3.542
N 3.455 -0.769 -1.271
C 1.564 0.086 0.010
C 1.196 -0.135 2.288
O -0.927 -1.457 3.040
C -2.309 -1.203 5.255
S -0.675 2.123 -1.846
C -2.801 0.283 -3.063
O -1.942 3.932 0.236
O 0.634 3.566 -3.640
H 5.066 0.959 -4.279
H 4.982 -2.163 -4.106
H 2.339 -0.514 -5.143
H 0.913 1.711 3.646
H 2.764 -1.353 3.500
H -1.010 -1.724 6.984
H -4.097 -1.952 5.491
H -2.953 0.666 5.704
H -3.654 -1.204 -1.280
H -2.214 -1.473 -3.714
H -4.316 0.588 -3.579

C=C(C#CC)CO/C=C/C(C)=O:

Relaxed:
24
positions
C -1.876 -1.809 -5.003
C -2.445 -1.419 -2.572
C -4.878 -1.972 -1.532
C -6.884 -2.395 -0.528
C -9.331 -2.921 0.630
C -0.608 -0.363 -0.684
O 1.738 0.123 -1.881
C 3.573 1.075 -0.414
C 3.451 1.626 2.060
C 5.614 2.673 3.453
C 8.072 3.153 2.081
O 5.410 3.145 5.696
H -3.274 -2.574 -6.277
H -0.020 -1.370 -5.720
H -10.409 -1.185 0.866
H -9.086 -3.783 2.483
H -10.425 -4.208 -0.542
H -0.341 -1.708 0.862
H -1.361 1.386 0.122
H 5.274 1.370 -1.506
H 1.763 1.340 3.169
H 8.818 1.407 1.284
H 9.422 3.923 3.419
H 7.800 4.487 0.538

0.0173 hartree higher:
24
positions
C -1.871 -1.793 -4.981
C -2.469 -1.472 -2.586
C -4.840 -1.996 -1.581
C -6.928 -2.301 -0.547
C -9.249 -2.924 0.680
C -0.646 -0.388 -0.675
O 1.706 0.138 -1.952
C 3.529 1.148 -0.399
C 3.417 1.639 2.103
C 5.651 2.694 3.420
C 8.042 3.146 2.133
O 5.402 3.138 5.701
H -3.315 -2.611 -6.276
H -0.001 -1.419 -5.747
H -10.454 -1.192 0.877
H -9.093 -3.825 2.446
H -10.427 -4.252 -0.554
H -0.314 -1.735 0.912
H -1.398 1.443 0.117
H 5.318 1.323 -1.545
H 1.743 1.398 3.184
H 8.815 1.431 1.304
H 9.401 3.998 3.486
H 7.784 4.436 0.539

C[S@](=O)CSSCc1ccc(F)cc1:

0.0138 hartree higher:
25
positions
C -3.242 -1.737 4.841
S -0.045 -2.510 5.587
O 1.456 -0.269 4.744
C 0.336 -5.100 3.346
S -0.230 -4.271 -0.031
S 3.276 -3.555 -1.329
C 3.748 -0.225 -0.868
C 1.801 1.405 -2.065
C 0.010 2.583 -0.602
C -1.811 4.169 -1.632
C -1.913 4.296 -4.216
F -3.687 5.784 -5.363
C -0.295 3.114 -5.786
C 1.693 1.678 -4.753
H -4.436 -3.426 5.261
H -3.303 -1.274 2.836
H -3.777 -0.110 6.114
H 2.292 -5.829 3.544
H -0.962 -6.500 3.865
H 5.569 0.167 -1.670
H 3.837 0.115 1.182
H 0.098 2.451 1.468
H -3.276 5.107 -0.642
H -0.322 3.368 -7.825
H 3.020 0.567 -5.834

Relaxed:
25
positions
C -3.236 -1.752 4.843
S -0.023 -2.523 5.588
O 1.531 -0.358 4.712
C 0.347 -5.072 3.318
S -0.201 -4.286 0.037
S 3.294 -3.587 -1.355
C 3.762 -0.205 -0.843
C 1.787 1.405 -2.070
C 0.003 2.651 -0.585
C -1.873 4.127 -1.690
C -1.931 4.327 -4.291
F -3.736 5.747 -5.377
C -0.190 3.117 -5.827
C 1.666 1.651 -4.693
H -4.445 -3.359 5.272
H -3.352 -1.232 2.855
H -3.738 -0.155 6.034
H 2.278 -5.748 3.531
H -0.967 -6.563 3.872
H 5.624 0.117 -1.671
H 3.841 0.126 1.183
H 0.101 2.453 1.448
H -3.264 5.112 -0.568
H -0.303 3.332 -7.852
H 3.028 0.674 -5.864